Geometry and vibrations of CN(c1ncnc(C(C)(C)C)n1)[C@@H]1CNCCc2nnsc21, C14H21N7S, computed (gas phase, Å, at the energy minimum)

43
C14H21N7S
C -1.4926 -1.2931 -0.0170
H 2.5439 2.6156 1.5778
C -2.2937 -3.7365 0.4848
C 1.9802 1.7221 -0.9913
H -0.2838 0.5847 2.1363
H 3.7704 1.4410 1.1147
N -0.4705 -4.9912 0.8157
H 5.0861 3.1731 -1.0839
C 3.4102 2.4540 0.9393
C 0.0288 -0.3935 1.7692
H -4.0285 -3.7527 -0.7325
C 3.0676 2.6707 -0.5294
H 1.6525 4.2711 -0.1232
H 2.2848 4.2651 -1.7774
N -0.2880 -0.5605 0.3566
C -4.4121 -2.3750 0.8466
S 0.1738 -3.4702 0.5431
H -0.4839 -1.1711 2.3289
H -4.6864 -0.4957 0.1265
C -3.7802 -3.6539 0.3265
H 4.1937 3.1544 1.2297
C -2.7259 -0.6183 0.5873
N 0.0039 0.1214 -1.8445
C 0.7154 0.8984 -2.6493
N 1.7040 1.7165 -2.3052
H -5.4914 -2.4566 0.7241
H -2.6886 0.4255 0.2737
H -4.2057 -4.5139 0.8432
H 4.7125 1.4565 -1.2661
H -2.6604 -0.6436 1.6841
H -1.5784 -1.2176 -1.0993
C 4.3158 2.4648 -1.3900
C -1.3488 -2.7471 0.3420
H 1.0990 -0.4883 1.9259
N 1.3468 0.9930 -0.0810
H 4.0905 2.6200 -2.4422
H -4.2070 -2.2741 1.9217
N -1.7552 -4.9699 0.7528
N -3.9657 -1.2007 0.1051
H 3.3045 4.8150 -0.4367
H 0.4578 0.8605 -3.7006
C 0.3649 0.2038 -0.5532
C 2.5400 4.0962 -0.7328

Vibrational wavenumbers, cm⁻¹: 16, 24, 28, 35, 93, 115, 133, 139, 151, 154, 175, 204, 219, 246, 249, 273, 278, 282, 286, 304, 340, 351, 364, 377, 381, 434, 436, 479, 483, 499, 522, 549, 569, 574, 635, 666, 687, 721, 753, 755, 766, 815, 850, 851, 876, 908, 934, 955, 960, 969, 992, 998, 1015, 1018, 1028, 1052, 1056, 1064, 1091, 1115, 1150, 1162, 1164, 1189, 1202, 1230, 1237, 1245, 1251, 1261, 1290, 1294, 1311, 1317, 1334, 1344, 1372, 1380, 1392, 1395, 1401, 1411, 1424, 1430, 1452, 1457, 1476, 1482, 1484, 1488, 1491, 1496, 1500, 1505, 1505, 1507, 1508, 1531, 1553, 1564, 1580, 1615, 2962, 2966, 3031, 3034, 3040, 3041, 3044, 3080, 3091, 3102, 3105, 3106, 3107, 3115, 3121, 3127, 3128, 3139, 3156, 3178, 3568
Zero-point energy: 224.3 kcal/mol
Entropy at 298.15 K (vibrations below 60 cm^-1 counted as 60): 617.4 J/(mol K)
Rotational constants (GHz): 0.583, 0.135, 0.125